Proton affinities, calculated (gas phase, 298.15 K, from a machine-learned potential, ±0.5 kcal/mol)

CC(=O)CN=CC(C)C:

ion formed: atom | proton affinity (kcal/mol)
- CC(=O)C[NH+]=CC(C)C: N | 228.7

CCCC(=O)C=CCO:

- CCCC(=[OH+])C=CCO: O | 208.7

CC(C)CC(N)CC1CC1:

- CC(C)CC([NH3+])CC1CC1: N | 227.8

C=Cc1ccc2nc(C(C)=O)[nH]c2c1:

- C=Cc1ccc2[nH+]c(C(C)=O)[nH]c2c1: N | 222.7
- C=Cc1ccc2nc(C(C)=[OH+])[nH]c2c1: O | 208.0

FC(F)(F)Oc1ccc2nnccc2c1:

- FC(F)(F)Oc1ccc2n[nH+]ccc2c1: N | 223.4
- FC(F)(F)Oc1ccc2[nH+]nccc2c1: N | 220.9
- FC(F)(F)[OH+]c1ccc2nnccc2c1: O | 158.6

CS(=O)(=O)CC(=O)OC[N+](=O)[O-]:

- CS(=O)(=[OH+])CC(=O)OC[N+](=O)[O-]: O | 193.7
- CS(=O)(=O)CC(=[OH+])OC[N+](=O)[O-]: O | 189.5

C#CCNC(=O)C(S)CN:

- C#CCNC(=O)C(S)C[NH3+]: N | 226.0
- C#CCNC(=[OH+])C(S)CN: O | 224.9

O=[N+]([O-])c1ccnc(CO)c1:

- O=[N+]([O-])c1cc[nH+]c(CO)c1: N | 216.1

C=C(C)C(=COC(F)(F)F)C1CC1:

- C=C(C)C(=C[OH+]C(F)(F)F)C1CC1: O | 174.4

C=CCNCC:

- C=CC[NH2+]CC: N | 226.7

O=C(OCCc1ccccc1)C(O)F:

- OC(F)C(=[OH+])OCCc1ccccc1: O | 196.7
- O=C(OCCc1ccccc1)C([OH2+])F: O | 184.8
- O=C([OH+]CCc1ccccc1)C(O)F: O | 182.0